A distorted molecule: computed positions (Å), relaxed positions (Å), forces (eV/Å, ±0.009) and work on the way back, half of force times distance (eV); atoms in the order of the SMILES, hydrogens last

## FC(F)(F)O[C@@H](Cl)CCc1ccc(Cl)cc1

atom x y z x0 y0 z0 Fx Fy Fz work
F1 1.980 3.225 1.366 1.980 3.225 1.366 0.146 -0.802 -1.076 0.000
C2 2.711 2.253 0.828 2.711 2.253 0.828 0.629 0.344 -1.221 0.000
F3 2.655 1.215 1.667 2.655 1.215 1.667 -0.250 0.387 -1.440 0.000
F4 3.963 2.657 0.743 3.963 2.657 0.743 -0.757 -0.373 -0.512 0.000
O5 2.182 1.815 -0.786 2.305 1.916 -0.414 6.633 3.398 7.023 1.886
C6 0.970 1.464 -0.533 0.970 1.464 -0.533 -3.681 -1.944 -2.492 0.000
Cl7 -0.100 2.839 -0.939 -0.100 2.839 -0.939 -0.919 0.430 0.088 0.000
C8 0.947 0.424 -1.626 0.947 0.424 -1.626 -2.182 -1.415 -0.410 0.000
C9 -0.432 -0.198 -1.847 -0.432 -0.198 -1.847 -0.004 -0.223 -0.269 0.000
C10 -0.980 -0.841 -0.601 -0.980 -0.841 -0.601 0.015 0.076 -0.077 0.000
C11 -0.452 -2.045 -0.136 -0.452 -2.045 -0.136 0.018 -0.051 0.061 0.000
C12 -0.917 -2.633 1.034 -0.917 -2.633 1.034 -0.037 0.047 -0.015 0.000
C13 -1.930 -2.003 1.748 -1.930 -2.003 1.748 0.044 -0.029 -0.028 0.000
Cl14 -2.519 -2.728 3.205 -2.519 -2.728 3.205 -0.010 -0.005 0.017 0.000
C15 -2.475 -0.807 1.308 -2.475 -0.807 1.308 -0.040 0.022 0.052 0.000
C16 -1.996 -0.232 0.136 -1.996 -0.232 0.136 0.027 -0.002 -0.021 0.000
H17 0.610 1.074 0.416 0.610 1.074 0.416 0.570 0.140 0.260 0.000
H18 1.315 0.883 -2.544 1.315 0.883 -2.544 -0.075 0.041 0.052 0.000
H19 1.660 -0.349 -1.329 1.660 -0.349 -1.329 -0.078 0.045 0.033 0.000
H20 -1.123 0.565 -2.204 -1.123 0.565 -2.204 0.009 0.009 0.015 0.000
H21 -0.341 -0.944 -2.637 -0.341 -0.944 -2.637 -0.085 -0.057 -0.025 0.000
H22 0.334 -2.537 -0.695 0.334 -2.537 -0.695 -0.006 0.002 -0.010 0.000
H23 -0.510 -3.567 1.388 -0.510 -3.567 1.388 0.011 -0.021 0.011 0.000
H24 -3.264 -0.334 1.876 -3.264 -0.334 1.876 0.016 -0.010 -0.012 0.000
H25 -2.415 0.705 -0.207 -2.415 0.705 -0.207 0.006 -0.005 -0.005 0.000

Sum of the work: 1.886 eV. Energy above the relaxed shape: 2.438 eV